Isomers (calculated, isolated molecules, 298.15 K)

**C10H10N2O4S (±0.3 kcal/mol)**

| isomer | enthalpy above the lowest of these (kcal/mol) |
| --- | --- |
| CS(=O)(=O)/N=C\C=C\c1ccc([N+](=O)[O-])cc1 | 2.1 |
| CS(=O)(=O)/N=C\C=C/c1ccc([N+](=O)[O-])cc1 | 5.8 |
| CS(=O)(=O)/N=C/C=C\c1ccc([N+](=O)[O-])cc1 | 3.1 |
| CS(=O)(=O)/N=C/C=C/c1ccc([N+](=O)[O-])cc1 | 0.0 |

**C5H12N2O2S (±0.2 kcal/mol)**

| isomer | enthalpy above the lowest of these (kcal/mol) |
| --- | --- |
| C[S@@](=O)C[C@H](CN)C(N)=O | 0.7 |
| C[S@@](=O)C[C@@H](CN)C(N)=O | 0.0 |

**C6H9ClO (±0.18 kcal/mol)**

| isomer | enthalpy above the lowest of these (kcal/mol) |
| --- | --- |
| COC/C=C\C=C/Cl | 1.7 |
| COC/C=C/C=C\Cl | 0.0 |
| COC/C=C\C=C\Cl | 1.9 |
| COC/C=C/C=C/Cl | 0.1 |

**C11H17N (±0.2 kcal/mol)**

| isomer | enthalpy above the lowest of these (kcal/mol) |
| --- | --- |
| C#CC[C@@H]1C=CCC[C@H]1N(C)C | 0.0 |
| C#CC[C@@H]1C=CCC[C@@H]1N(C)C | 1.6 |

**C11H13NO2S (±0.2 kcal/mol)**

| isomer | enthalpy above the lowest of these (kcal/mol) |
| --- | --- |
| CSCC(=O)O/N=C/Cc1ccccc1 | 0.0 |
| CSCC(=O)O/N=C\Cc1ccccc1 | 1.0 |

**C13H23N5O5 (±0.3 kcal/mol)**

| isomer | enthalpy above the lowest of these (kcal/mol) |
| --- | --- |
| NC(=O)N1CNCC[C@@H]1C(=O)[C@@H]1CCN[C@H](OCC[N+](=O)[O-])C1 | 3.7 |
| NC(=O)N1CNCC[C@@H]1C(=O)[C@H]1CCN[C@H](OCC[N+](=O)[O-])C1 | 0.0 |
| NC(=O)N1CNCC[C@@H]1C(=O)[C@H]1CCN[C@@H](OCC[N+](=O)[O-])C1 | 4.4 |
| NC(=O)N1CNCC[C@@H]1C(=O)[C@@H]1CCN[C@@H](OCC[N+](=O)[O-])C1 | 4.1 |

**C7H9NO3 (±0.5 kcal/mol)**

| isomer | enthalpy above the lowest of these (kcal/mol) |
| --- | --- |
| COC/C(O)=C/C(=O)CC#N | 22.6 |
| CC(=O)OCC(=O)CCC#N | 0.0 |

**C10H19N (±0.2 kcal/mol)**

| isomer | enthalpy above the lowest of these (kcal/mol) |
| --- | --- |
| C1CC[C@@H]2CCCC[C@@H]2NC1 | 0.3 |
| C1CC[C@@H]2CCCC[C@H]2NC1 | 0.0 |